# Computed bond dissociation enthalpy by substituent (isolated molecules, 298.15 K, ±0.5 kcal/mol)

substituent: molecule; product; bond dissociation enthalpy (kcal/mol)
fluoro: FN1CCC(C2CC2)CC1; FN1C[CH]C(C2CC2)CC1 + [H]; 100.6
isopropyl: CC(C)N1CCC(C2CC2)CC1; CC(C)N1C[CH]C(C2CC2)CC1 + [H]; 100.7
hydroxy: ON1CCC(C2CC2)CC1; ON1C[CH]C(C2CC2)CC1 + [H]; 100.4
ethyl: CCN1CCC(C2CC2)CC1; CCN1C[CH]C(C2CC2)CC1 + [H]; 98.5
tert-butyl: CC(C)(C)N1CCC(C2CC2)CC1; CC(C)(C)N1C[CH]C(C2CC2)CC1 + [H]; 100.5
mercapto: SN1CCC(C2CC2)CC1; SN1C[CH]C(C2CC2)CC1 + [H]; 100.0
cyclopropyl: C1CC1C1CCN(C2CC2)CC1; [CH]1CN(C2CC2)CCC1C1CC1 + [H]; 100.6
acetyl: CC(=O)N1CCC(C2CC2)CC1; CC(=O)N1C[CH]C(C2CC2)CC1 + [H]; 100.8
methylsulfonyl: CS(=O)(=O)N1CCC(C2CC2)CC1; CS(=O)(=O)N1C[CH]C(C2CC2)CC1 + [H]; 101.1
benzyl: c1ccc(CN2CCC(C3CC3)CC2)cc1; [CH]1CN(Cc2ccccc2)CCC1C1CC1 + [H]; 100.6
nitro: O=[N+]([O-])N1CCC(C2CC2)CC1; O=[N+]([O-])N1C[CH]C(C2CC2)CC1 + [H]; 100.6
acetoxy: CC(=O)ON1CCC(C2CC2)CC1; CC(=O)ON1C[CH]C(C2CC2)CC1 + [H]; 100.0
chloro: ClN1CCC(C2CC2)CC1; ClN1C[CH]C(C2CC2)CC1 + [H]; 100.6
formyl: O=CN1CCC(C2CC2)CC1; O=CN1C[CH]C(C2CC2)CC1 + [H]; 100.7
methoxy: CON1CCC(C2CC2)CC1; CON1C[CH]C(C2CC2)CC1 + [H]; 100.5
ethynyl: C#CN1CCC(C2CC2)CC1; C#CN1C[CH]C(C2CC2)CC1 + [H]; 100.7
amino: NN1CCC(C2CC2)CC1; NN1C[CH]C(C2CC2)CC1 + [H]; 100.4
phenyl: c1ccc(N2CCC(C3CC3)CC2)cc1; [CH]1CN(c2ccccc2)CCC1C1CC1 + [H]; 100.7
H: C1CC(C2CC2)CCN1; [CH]1CNCCC1C1CC1 + [H]; 100.4
dimethylamino: CN(C)N1CCC(C2CC2)CC1; CN(C)N1C[CH]C(C2CC2)CC1 + [H]; 94.5

hydroxymethyl: CC(C)(C)CCCCCCO; CC(C)(C)C[CH]CCCCO + [H]; 98.4
trifluoromethyl: CC(C)(C)CCCCCC(F)(F)F; CC(C)(C)C[CH]CCCC(F)(F)F + [H]; 98.9
acetyl: CC(=O)CCCCCC(C)(C)C; CC(=O)CCC[CH]CC(C)(C)C + [H]; 97.6
aminomethyl: CC(C)(C)CCCCCCN; CC(C)(C)C[CH]CCCCN + [H]; 98.7
methylsulfonyl: CC(C)(C)CCCCCS(C)(=O)=O; CC(C)(C)C[CH]CCCS(C)(=O)=O + [H]; 97.6
cyano: CC(C)(C)CCCCCC#N; CC(C)(C)C[CH]CCCC#N + [H]; 98.4
formyl: CC(C)(C)CCCCCC=O; CC(C)(C)C[CH]CCCC=O + [H]; 98.3
nitro: CC(C)(C)CCCCC[N+](=O)[O-]; CC(C)(C)C[CH]CCC[N+](=O)[O-] + [H]; 98.6
hydroxy: CC(C)(C)CCCCCO; CC(C)(C)C[CH]CCCO + [H]; 98.4
H: CCCCCC(C)(C)C; CCC[CH]CC(C)(C)C + [H]; 98.2
ethyl: CCCCCCCC(C)(C)C; CCCCC[CH]CC(C)(C)C + [H]; 97.8
methyl: CCCCCCC(C)(C)C; CCCC[CH]CC(C)(C)C + [H]; 98.4
methoxycarbonyl: COC(=O)CCCCCC(C)(C)C; COC(=O)CCC[CH]CC(C)(C)C + [H]; 98.6
vinyl: C=CCCCCCC(C)(C)C; C=CCCC[CH]CC(C)(C)C + [H]; 98.3
carbamoyl: CC(C)(C)CCCCCC(N)=O; CC(C)(C)C[CH]CCCC(N)=O + [H]; 97.5
phenyl: CC(C)(C)CCCCCc1ccccc1; CC(C)(C)C[CH]CCCc1ccccc1 + [H]; 97.4
ethynyl: C#CCCCCCC(C)(C)C; C#CCCC[CH]CC(C)(C)C + [H]; 97.5
cyclopropyl: CC(C)(C)CCCCCC1CC1; CC(C)(C)C[CH]CCCC1CC1 + [H]; 98.3
fluoro: CC(C)(C)CCCCCF; CC(C)(C)C[CH]CCCF + [H]; 97.5
tert-butyl: CC(C)(C)CCCCCC(C)(C)C; CC(C)(C)C[CH]CCCC(C)(C)C + [H]; 98.4

vinyl: C=Cc1cccc(C(=O)OCC#N)c1; C=Cc1cc[c]c(C(=O)OCC#N)c1 + [H]; 114.4
hydroxy: N#CCOC(=O)c1cccc(O)c1; N#CCOC(=O)c1[c]ccc(O)c1 + [H]; 115.0
hydroxymethyl: N#CCOC(=O)c1cccc(CO)c1; N#CCOC(=O)c1[c]ccc(CO)c1 + [H]; 114.2
aminomethyl: N#CCOC(=O)c1cccc(CN)c1; N#CCOC(=O)c1[c]ccc(CN)c1 + [H]; 114.1
carboxy: N#CCOC(=O)c1cccc(C(=O)O)c1; N#CCOC(=O)c1[c]ccc(C(=O)O)c1 + [H]; 114.3
phenyl: N#CCOC(=O)c1cccc(-c2ccccc2)c1; N#CCOC(=O)c1[c]ccc(-c2ccccc2)c1 + [H]; 114.3
cyclopropyl: N#CCOC(=O)c1cccc(C2CC2)c1; N#CCOC(=O)c1[c]ccc(C2CC2)c1 + [H]; 114.4
methyl: Cc1cccc(C(=O)OCC#N)c1; Cc1cc[c]c(C(=O)OCC#N)c1 + [H]; 114.3
chloro: N#CCOC(=O)c1cccc(Cl)c1; N#CCOC(=O)c1[c]ccc(Cl)c1 + [H]; 114.7
bromo: N#CCOC(=O)c1cccc(Br)c1; N#CCOC(=O)c1[c]ccc(Br)c1 + [H]; 114.7
methylthio: CSc1cccc(C(=O)OCC#N)c1; CSc1cc[c]c(C(=O)OCC#N)c1 + [H]; 114.6
carbamoyl: N#CCOC(=O)c1cccc(C(N)=O)c1; N#CCOC(=O)c1[c]ccc(C(N)=O)c1 + [H]; 114.1
H: N#CCOC(=O)c1ccccc1; N#CCOC(=O)c1[c]cccc1 + [H]; 114.0
formyl: N#CCOC(=O)c1cccc(C=O)c1; N#CCOC(=O)c1[c]ccc(C=O)c1 + [H]; 114.2
methoxycarbonyl: COC(=O)c1cccc(C(=O)OCC#N)c1; COC(=O)c1cc[c]c(C(=O)OCC#N)c1 + [H]; 114.3
fluoro: N#CCOC(=O)c1cccc(F)c1; N#CCOC(=O)c1[c]ccc(F)c1 + [H]; 115.0
methoxy: COc1cccc(C(=O)OCC#N)c1; COc1cc[c]c(C(=O)OCC#N)c1 + [H]; 114.9
trifluoromethyl: N#CCOC(=O)c1cccc(C(F)(F)F)c1; N#CCOC(=O)c1[c]ccc(C(F)(F)F)c1 + [H]; 114.4
acetamido: CC(=O)Nc1cccc(C(=O)OCC#N)c1; CC(=O)Nc1cc[c]c(C(=O)OCC#N)c1 + [H]; 114.7
amino: N#CCOC(=O)c1cccc(N)c1; N#CCOC(=O)c1[c]ccc(N)c1 + [H]; 115.0